## Calculated bond lengths and angles of C[S@@](=O)/C=C/C=C/F (isolated molecules, atoms numbered as in the SMILES, hydrogens last)

bond: length (Å)
- C1-S2: 1.799
- S2=O3: 1.481
- S2-C4: 1.772
- C4=C5: 1.337
- C5-C6: 1.448
- C6=C7: 1.331
- C7-F8: 1.337

angle: value (degrees)
- C1-S2-O3: 106.8
- C1-S2-C4: 96.3
- O3-S2-C4: 107.1
- S2-C4-C5: 118.9
- C4-C5-C6: 124.1
- C5-C6-C7: 120.8
- C6-C7-F8: 121.5